Bonds broken and formed (calculated, gas phase, 298.15 K, bond dissociation enthalpies in kcal/mol, from a machine-learned potential, ±0.5 kcal/mol)

COC(=O)c1csnn1 + N (ammonia) -> CON + O=Cc1csnn1: ΔH 60.1 kcal/mol
  broken: O-C in COC(=O)c1csnn1 100.9, N-H in N (ammonia) 107.2
  formed: O-N in CON 55.3, C-H in O=Cc1csnn1 92.7

CN(CN)C(=O)CN + Br (hydrogen bromide) -> CBr (bromomethane) + NCNC(=O)CN: ΔH -3.9 kcal/mol
  broken: C-N in CN(CN)C(=O)CN 88.5, Br-H in Br (hydrogen bromide) 87.2
  formed: C-Br in CBr (bromomethane) 70.2, N-H in NCNC(=O)CN 109.4

CP(C)C1C=CNC=C1 + O (water) -> OC1C=CNC=C1 + CPC: ΔH 12.9 kcal/mol
  broken: C-P in CP(C)C1C=CNC=C1 45.7, O-H in O (water) 118.6
  formed: C-O in OC1C=CNC=C1 71.3, P-H in CPC 80.1

C#CCC1CN1C#C + C (methane) -> C#CC (propyne) + C#CN1CC1C: ΔH 1.0 kcal/mol
  broken: C-C in C#CCC1CN1C#C 121.6, C-H in C (methane) 104.7
  formed: C-C in C#CC (propyne) 126.2, C-H in C#CN1CC1C 99.1

CCC(O)C(=O)CO + [H][H] (hydrogen) -> CC(O)C(=O)CO + C (methane): ΔH -12.2 kcal/mol
  broken: C-C in CCC(O)C(=O)CO 90.9, H-H in [H][H] (hydrogen) 104.1
  formed: C-H in CC(O)C(=O)CO 102.5, C-H in C (methane) 104.7

C#CCCC(O)(O)Br + ClCl (chlorine) -> OC(O)(Br)CCl + C#CCCl (chloromethylacetylene): ΔH -16.2 kcal/mol
  broken: C-C in C#CCCC(O)(O)Br 78.9, Cl-Cl in ClCl (chlorine) 57.8
  formed: C-Cl in OC(O)(Br)CCl 83.3, C-Cl in C#CCCl (chloromethylacetylene) 69.6